**Computed conformers of CC(=O)O[C@@H]1CO[C@H](N)C1 (isolated molecules, atoms numbered as in the SMILES, hydrogens last, ±0.1 kcal/mol)**

conformer: shape | ΔE (kcal/mol)
- 1: C1-C2-O4-C5 -180°; C2-O4-C5-C6 -80°; O7-C8-N9-H18 58° | 0.00
- 2: C1-C2-O4-C5 -179°; C2-O4-C5-C6 -77°; O7-C8-N9-H18 -57° | 0.37
- 3: C1-C2-O4-C5 179°; C2-O4-C5-C6 64°; O7-C8-N9-H18 53°; hydrogen bond N9-H···O3 2.16 Å | 2.34
- 4: C1-C2-O4-C5 179°; C2-O4-C5-C6 -69°; O7-C8-N9-H18 69° | 2.54